Distorted molecules, calculated positions (nm) and forces (kJ/mol/nm, ±9). Atoms in the order of the SMILES, hydrogens last

COc1ccc(CNC(=O)C[N+](=O)[O-])cc1

Energy above the relaxed shape: 206.2 kJ/mol

{"atoms": ["C", "O", "C", "C", "C", "C", "C", "N", "C", "O", "C", "N", "O", "O", "C", "C", "H", "H", "H", "H", "H", "H", "H", "H", "H", "H", "H", "H"],
 "positions": [[-0.0333, 0.3484, 0.3516], [-0.1093, 0.2343, 0.318], [-0.0875, 0.183, 0.1844], [-0.1592, 0.0658, 0.165], [-0.1686, 0.0045, 0.038], [-0.0651, 0.0589, -0.0543], [-0.0493, -0.0099, -0.1909], [0.0469, -0.1273, -0.1829], [-0.0013, -0.2463, -0.1505], [-0.1157, -0.2731, -0.1393], [0.1054, -0.3509, -0.138], [0.2355, -0.3346, -0.2216], [0.2558, -0.41, -0.3045], [0.2965, -0.2408, -0.1827], [0.0019, 0.18, -0.0252], [-0.0019, 0.2366, 0.0961], [-0.0593, 0.4311, 0.283], [-0.0589, 0.3668, 0.4536], [0.079, 0.3276, 0.3413], [-0.2297, 0.0261, 0.2382], [-0.2046, -0.0814, 0.021], [-0.0111, 0.0555, -0.2665], [-0.1439, -0.047, -0.2254], [0.1403, -0.1089, -0.1778], [0.1304, -0.3601, -0.0341], [0.0665, -0.447, -0.1746], [0.0729, 0.2135, -0.0993], [0.0626, 0.3217, 0.1103]],
 "forces": [[1244.0, -458.0, -1232.0], [521.0, -744.0, -1947.0], [-1411.0, 25.0, 4560.0], [-2073.0, -1098.0, -1556.0], [7058.0, 7828.0, 1093.0], [-2230.0, -263.0, -216.0], [1169.0, -624.0, 1191.0], [-3839.0, 2096.0, -411.0], [2800.0, 463.0, -1072.0], [-2929.0, -917.0, 648.0], [-38.0, -2372.0, -954.0], [-4939.0, 1868.0, 5212.0], [1722.0, -3610.0, -4506.0], [3053.0, 2592.0, 153.0], [223.0, -3118.0, -2672.0], [682.0, 1739.0, 336.0], [142.0, -88.0, 537.0], [-5.0, 461.0, 490.0], [-1375.0, 297.0, 256.0], [531.0, 494.0, 326.0], [-3119.0, -5930.0, -1207.0], [314.0, 492.0, -262.0], [-326.0, -363.0, -59.0], [2650.0, 455.0, 183.0], [544.0, -36.0, 393.0], [-142.0, 395.0, 314.0], [12.0, 228.0, -115.0], [-241.0, 188.0, 515.0]]}

Bond to hydrogen, length, relaxed length, force on H away from its neighbour:
C1–H17 0.1105 0.1092 -432
C1–H18 0.1068 0.1085 549
C1–H19 0.1147 0.1091 -1423
C4–H20 0.1091 0.1080 -304
C5–H21 0.0947 0.1082 6783
C7–H22 0.1070 0.1089 598
C7–H23 0.1073 0.1087 432
N8–H24 0.0953 0.1007 2694
C11–H25 0.1073 0.1088 511
C11–H26 0.1099 0.1083 -400
C15–H27 0.1080 0.1083 158
C16–H28 0.1077 0.1078 72

C[S@@](=O)COCS(C)(=O)=O

Energy above the relaxed shape: 365.9 kJ/mol

{"atoms": ["C", "S", "O", "C", "O", "C", "S", "C", "O", "O", "H", "H", "H", "H", "H", "H", "H", "H", "H", "H"],
 "positions": [[-0.0631, -0.0869, 0.3176], [-0.0724, -0.1966, 0.1505], [-0.1992, -0.1935, 0.0991], [0.0562, -0.1229, 0.066], [0.0016, 0.0085, 0.0482], [-0.062, 0.0235, -0.0701], [0.0305, 0.0548, -0.2254], [0.0979, 0.2034, -0.1868], [-0.0497, 0.0647, -0.3315], [0.1391, -0.0411, -0.2194], [-0.1366, -0.1197, 0.3766], [0.0329, -0.0787, 0.3641], [-0.1128, 0.0116, 0.2745], [0.1442, -0.1036, 0.1196], [0.0699, -0.1743, -0.0418], [-0.1208, -0.0648, -0.0792], [-0.1499, 0.1101, -0.0748], [0.1676, 0.1978, -0.0849], [0.0261, 0.2797, -0.1882], [0.1728, 0.2338, -0.2723]],
 "forces": [[-117.0, 2831.0, -5405.0], [6945.0, -4525.0, 8125.0], [-6622.0, 1787.0, -3618.0], [-1369.0, 1314.0, -4180.0], [1669.0, 2326.0, -292.0], [-3723.0, 2021.0, -1772.0], [5553.0, -2965.0, 7939.0], [5113.0, 1843.0, 698.0], [-5180.0, 495.0, -6372.0], [-414.0, 141.0, -540.0], [-2411.0, -1973.0, 2281.0], [458.0, 87.0, -121.0], [1619.0, -1385.0, 977.0], [1174.0, -744.0, 862.0], [66.0, 952.0, 2501.0], [-613.0, -785.0, -1206.0], [2314.0, -1694.0, 734.0], [-2147.0, 110.0, -2541.0], [-1045.0, 1008.0, 480.0], [-1271.0, -845.0, 1452.0]]}

Bond to hydrogen, length, relaxed length, force on H away from its neighbour:
C1–H11 0.0998 0.1086 3773
C1–H12 0.1070 0.1089 365
C1–H13 0.1184 0.1087 -2187
C4–H14 0.1048 0.1089 1289
C4–H15 0.1202 0.1089 -2642
C6–H16 0.1065 0.1091 1093
C6–H17 0.1235 0.1088 -2863
C8–H18 0.1236 0.1087 -3311
C8–H19 0.1048 0.1086 1444
C8–H20 0.1177 0.1087 -2083

N#CCNC(=O)Nc1ccccc1

Energy above the relaxed shape: 924.3 kJ/mol

{"atoms": ["N", "C", "C", "N", "C", "O", "N", "C", "C", "C", "C", "C", "C", "H", "H", "H", "H", "H", "H", "H", "H", "H"],
 "positions": [[-0.2328, 0.3335, -0.2399], [-0.1165, 0.2601, -0.2458], [0.0158, 0.1929, -0.2691], [0.0244, 0.0848, -0.1588], [-0.0351, -0.0244, -0.2003], [-0.0694, -0.0731, -0.3], [-0.0504, -0.1288, -0.0904], [0.0039, -0.1119, 0.0404], [-0.0993, -0.1162, 0.1451], [-0.0324, -0.1425, 0.2673], [0.0883, -0.068, 0.2968], [0.1596, -0.0457, 0.2115], [0.1277, -0.0722, 0.0791], [0.0997, 0.2576, -0.2545], [0.0128, 0.1458, -0.349], [0.0292, 0.0978, -0.0629], [-0.1126, -0.1919, -0.0948], [-0.1875, -0.1573, 0.1258], [-0.1391, -0.1266, 0.3552], [0.1105, -0.0597, 0.4004], [0.2433, -0.0101, 0.2519], [0.2037, -0.0523, 0.0108]],
 "forces": [[9919.0, -6358.0, -387.0], [-9033.0, 6578.0, -112.0], [-1040.0, 2887.0, 9759.0], [336.0, 2017.0, -4250.0], [-217.0, -5854.0, 5606.0], [-1162.0, 919.0, -5052.0], [7924.0, 7831.0, 1362.0], [-3351.0, 886.0, -261.0], [7453.0, -1790.0, 1215.0], [-6751.0, 4014.0, 2679.0], [-14659.0, -6956.0, 15391.0], [10375.0, 3447.0, -14013.0], [499.0, 303.0, -1490.0], [229.0, 557.0, -256.0], [32.0, -4029.0, -7272.0], [87.0, 846.0, 1784.0], [-5628.0, -5177.0, -1147.0], [-3779.0, -1038.0, -767.0], [3502.0, -1148.0, -1728.0], [187.0, 280.0, 662.0], [4131.0, 1824.0, -341.0], [944.0, -38.0, -1381.0]]}

Bond to hydrogen, length, relaxed length, force on H away from its neighbour:
C3–H14 0.1070 0.1089 482
C3–H15 0.0928 0.1086 8305
N4–H16 0.0969 0.1006 1883
N7–H17 0.0887 0.1006 7685
C9–H18 0.0992 0.1082 3939
C10–H19 0.1392 0.1080 -3908
C11–H20 0.1063 0.1081 706
C12–H21 0.0995 0.1081 3988
C13–H22 0.1041 0.1080 1588

C=C/N=C\C=C\OC(F)(F)F

Energy above the relaxed shape: 533.6 kJ/mol

{"atoms": ["C", "C", "N", "C", "C", "C", "O", "C", "F", "F", "F", "H", "H", "H", "H", "H", "H"],
 "positions": [[0.2891, 0.1111, 0.2661], [0.2146, 0.1023, 0.1641], [0.0779, 0.017, 0.2141], [0.0111, -0.033, 0.1266], [0.0058, 0.0004, -0.0189], [-0.0912, -0.0403, -0.1004], [-0.1231, -0.0132, -0.2216], [-0.2219, -0.064, -0.281], [-0.2334, -0.0141, -0.4021], [-0.3597, -0.024, -0.2188], [-0.2333, -0.2108, -0.2783], [0.2817, 0.0792, 0.3628], [0.388, 0.1891, 0.2274], [0.2097, 0.1318, 0.0742], [-0.07, -0.0952, 0.1552], [0.0576, 0.0684, -0.0581], [-0.1724, -0.1359, -0.0458]],
 "forces": [[6239.0, 4698.0, -2206.0], [-6128.0, -4845.0, 5999.0], [5459.0, 2798.0, 1892.0], [-2832.0, -865.0, -4318.0], [-3675.0, -3960.0, 1537.0], [-2878.0, -5943.0, 6969.0], [1922.0, 2165.0, -2406.0], [-6830.0, -2354.0, -629.0], [505.0, -1092.0, 607.0], [3683.0, -1062.0, -1014.0], [763.0, 3988.0, -266.0], [-394.0, -788.0, 1926.0], [-2325.0, -2424.0, 1798.0], [294.0, 2266.0, -6073.0], [-826.0, -786.0, 366.0], [4670.0, 5254.0, -2470.0], [2351.0, 2948.0, -1714.0]]}

Bond to hydrogen, length, relaxed length, force on H away from its neighbour:
C1–H12 0.1021 0.1079 2099
C1–H13 0.1318 0.1080 -3708
C2–H14 0.0947 0.1086 6453
C4–H15 0.1061 0.1087 1190
C5–H16 0.0940 0.1079 7401
C6–H17 0.1368 0.1081 -4140

O=C[C@@H](/C=C\S)c1ccncc1

Energy above the relaxed shape: 971.7 kJ/mol

{"atoms": ["O", "C", "C", "C", "C", "S", "C", "C", "C", "N", "C", "C", "H", "H", "H", "H", "H", "H", "H", "H", "H"],
 "positions": [[-0.0948, 0.2532, -0.108], [-0.0805, 0.1627, -0.0317], [0.0233, 0.0767, -0.0443], [0.0994, 0.1203, 0.0858], [0.2119, 0.2228, 0.1008], [0.2285, 0.3453, -0.0602], [-0.0118, -0.0965, -0.0235], [-0.0084, -0.1821, -0.1361], [-0.0616, -0.2823, -0.1095], [-0.1355, -0.3148, -0.0157], [-0.1476, -0.2356, 0.1159], [-0.1017, -0.1098, 0.0941], [-0.1615, 0.1543, 0.0171], [0.0859, 0.0858, -0.1435], [0.0829, 0.0782, 0.1996], [0.2576, 0.231, 0.176], [0.0925, 0.3257, -0.1165], [0.0506, -0.1226, -0.2061], [-0.0435, -0.366, -0.179], [-0.2033, -0.2889, 0.1931], [-0.1074, -0.0335, 0.1698]],
 "forces": [[475.0, 3506.0, -2474.0], [-38.0, 1560.0, -3980.0], [5894.0, -6111.0, 1035.0], [4982.0, 2470.0, 3194.0], [-11604.0, -3485.0, -14721.0], [-1512.0, -1843.0, 1623.0], [-2787.0, 5592.0, 1045.0], [9083.0, 18983.0, 163.0], [-4974.0, -15840.0, -2340.0], [-3484.0, -1872.0, 9016.0], [-155.0, -2178.0, -5852.0], [2581.0, -449.0, -699.0], [-5160.0, -1768.0, 5164.0], [-1110.0, 261.0, 2092.0], [-70.0, 377.0, -3207.0], [6425.0, 1688.0, 10291.0], [2042.0, 116.0, 1178.0], [-156.0, -1764.0, -977.0], [-698.0, -122.0, -293.0], [147.0, 589.0, -268.0], [120.0, 290.0, 9.0]]}

Bond to hydrogen, length, relaxed length, force on H away from its neighbour:
C2–H13 0.0949 0.1105 7213
C3–H14 0.1177 0.1092 -2334
C4–H15 0.1225 0.1082 -3101
C5–H16 0.0884 0.1081 12235
S6–H17 0.1485 0.1339 -2332
C8–H18 0.1092 0.1082 -419
C9–H19 0.1103 0.1082 163
C11–H20 0.1091 0.1082 -552
C12–H21 0.1076 0.1081 206

COc1ccc(C[C@@H](O)[S@@](C)=O)cc1

Energy above the relaxed shape: 576.1 kJ/mol

{"atoms": ["C", "O", "C", "C", "C", "C", "C", "C", "O", "S", "C", "O", "C", "C", "H", "H", "H", "H", "H", "H", "H", "H", "H", "H", "H", "H", "H", "H"],
 "positions": [[-0.2803, 0.1846, 0.3461], [-0.2327, 0.2404, 0.2147], [-0.1274, 0.179, 0.1506], [-0.0742, 0.055, 0.2079], [0.0411, 0.0133, 0.1386], [0.0907, 0.0657, 0.0319], [0.1926, -0.002, -0.068], [0.1446, -0.0765, -0.1726], [0.2644, -0.1345, -0.2605], [0.0578, -0.2253, -0.1287], [-0.0281, -0.2698, -0.2842], [0.1579, -0.3343, -0.1098], [0.0291, 0.1624, -0.0193], [-0.069, 0.2365, 0.0334], [-0.3198, 0.0822, 0.3167], [-0.3487, 0.2481, 0.354], [-0.1974, 0.1803, 0.4234], [-0.0969, 0.0071, 0.2902], [0.0836, -0.0879, 0.1715], [0.2585, -0.0859, -0.0044], [0.2784, 0.0637, -0.1037], [0.0905, -0.0196, -0.2406], [0.2821, -0.2083, -0.2123], [-0.0982, -0.1919, -0.3198], [-0.0758, -0.3548, -0.28], [0.0536, -0.2621, -0.361], [0.0633, 0.2349, -0.1096], [-0.1194, 0.3058, 0.0005]],
 "forces": [[6181.0, -5538.0, -3332.0], [870.0, -268.0, 85.0], [-176.0, -1643.0, 2465.0], [2305.0, 4688.0, -6005.0], [-1429.0, -5571.0, 5532.0], [5718.0, -4386.0, -3862.0], [4993.0, 286.0, 6902.0], [1400.0, -3571.0, -5457.0], [-2986.0, 4835.0, -490.0], [-2134.0, -1408.0, 887.0], [3462.0, 6113.0, -1674.0], [314.0, 473.0, -92.0], [-1381.0, 10081.0, -6759.0], [697.0, -7625.0, 6931.0], [406.0, 1066.0, 952.0], [-5670.0, 4736.0, 1994.0], [-1141.0, 197.0, -936.0], [-1639.0, -1900.0, 3770.0], [-404.0, 1491.0, -208.0], [-1420.0, 1979.0, -985.0], [-1416.0, -310.0, 380.0], [-1255.0, 741.0, -1387.0], [1110.0, -3653.0, 2032.0], [142.0, -113.0, 709.0], [-1930.0, -4470.0, 598.0], [-649.0, -748.0, 605.0], [103.0, -2587.0, 1193.0], [-4071.0, 7107.0, -3848.0]]}

Bond to hydrogen, length, relaxed length, force on H away from its neighbour:
C1–H15 0.1136 0.1092 -1348
C1–H16 0.0937 0.1085 7519
C1–H17 0.1134 0.1091 -1479
C4–H18 0.0979 0.1080 4479
C5–H19 0.1146 0.1082 -1526
C7–H20 0.1242 0.1092 -2595
C7–H21 0.1138 0.1090 -1366
C8–H22 0.1039 0.1091 1968
O9–H23 0.0899 0.0975 4307
C11–H24 0.1107 0.1090 -398
C11–H25 0.0976 0.1087 4864
C11–H26 0.1124 0.1088 -936
C13–H27 0.1207 0.1084 -2416
C14–H28 0.0918 0.1080 8980